Computed positions (Å), relaxed molecules. Atoms in the order of the SMILES, hydrogens last

N=CCCN:

Bonds of each atom but hydrogen, with their lengths:
N1: C2 1.273, H6 1.017
C2: N1 1.273, C3 1.496, H7 1.094
C3: C2 1.496, C4 1.526, H8 1.094, H9 1.095
C4: C3 1.526, N5 1.456, H10 1.090, H11 1.090
N5: C4 1.456, H12 1.012, H13 1.012

Double bond: N1=C2

13
N=CCCN
N -0.482 0.037 1.766
C -1.167 0.307 0.728
C -0.537 0.466 -0.620
C 0.974 0.256 -0.643
N 1.431 -1.093 -0.342
H -1.081 -0.020 2.586
H -2.252 0.442 0.766
H -1.027 -0.228 -1.310
H -0.786 1.467 -0.987
H 1.350 0.533 -1.628
H 1.437 0.931 0.077
H 1.124 -1.340 0.590
H 1.017 -1.758 -0.983

COCC(=O)C(=O)C1CC1:

Bonds of each atom but hydrogen, with their lengths:
C1: O2 1.416, H11 1.084, H12 1.095, H13 1.091
O2: C1 1.416, C3 1.394
C3: O2 1.394, C4 1.517, H14 1.091, H15 1.097
C4: C3 1.517, O5 1.207, C6 1.536
O5: C4 1.207
C6: C4 1.536, O7 1.216, C8 1.471
O7: C6 1.216
C8: C6 1.471, C9 1.517, C10 1.517, H16 1.076
C9: C8 1.517, C10 1.482, H17 1.078, H18 1.079
C10: C8 1.517, C9 1.482, H19 1.079, H20 1.079

Double bonds: C4=O5, C6=O7

20
COCC(=O)C(=O)C1CC1
C 3.129 0.922 1.624
O 2.155 1.884 1.261
C 0.865 1.358 1.223
C 0.595 0.513 -0.007
O 1.420 0.271 -0.854
C -0.834 -0.038 -0.123
O -1.621 0.192 0.775
C -1.157 -0.820 -1.326
C -2.582 -0.708 -1.835
C -2.156 -1.947 -1.143
H 4.077 1.445 1.685
H 2.894 0.488 2.601
H 3.203 0.128 0.880
H 0.160 2.190 1.217
H 0.632 0.758 2.111
H -0.361 -0.945 -2.039
H -2.710 -0.727 -2.905
H -3.218 -0.031 -1.286
H -1.985 -2.837 -1.729
H -2.507 -2.096 -0.134

C[S@](=O)C(=O)CCC(=O)CC(=O)O:

Bonds of each atom but hydrogen, with their lengths:
C1: S2 1.803, H14 1.087, H15 1.088, H16 1.088
S2: C1 1.803, O3 1.482, C4 1.855
O3: S2 1.482
C4: S2 1.855, O5 1.201, C6 1.502
O5: C4 1.201
C6: C4 1.502, C7 1.514, H17 1.093, H18 1.090
C7: C6 1.514, C8 1.508, H19 1.093, H20 1.091
C8: C7 1.508, O9 1.210, C10 1.516
O9: C8 1.210
C10: C8 1.516, C11 1.507, H21 1.087, H22 1.093
C11: C10 1.507, O12 1.202, O13 1.344
O12: C11 1.202
O13: C11 1.344, H23 0.966

Double bonds: S2=O3, C4=O5, C8=O9, C11=O12

23
C[S@](=O)C(=O)CCC(=O)CC(=O)O
C 2.194 2.706 -0.769
S 2.486 2.356 0.975
O 3.500 1.279 1.063
C 0.813 1.581 1.175
O -0.162 2.280 1.111
C 0.834 0.107 1.462
C -0.486 -0.535 1.093
C -0.735 -0.467 -0.393
O 0.037 0.070 -1.154
C -2.012 -1.096 -0.915
C -1.924 -2.600 -0.937
O -1.095 -3.263 -0.373
O -2.913 -3.132 -1.675
H 3.093 3.192 -1.139
H 2.011 1.769 -1.290
H 1.336 3.371 -0.842
H 1.046 -0.009 2.528
H 1.678 -0.336 0.934
H -1.319 -0.036 1.594
H -0.511 -1.585 1.388
H -2.209 -0.734 -1.921
H -2.861 -0.827 -0.282
H -2.800 -4.091 -1.635

CON(C(=O)O)c1ccc(C)cc1:

Bonds of each atom but hydrogen, with their lengths:
C1: O2 1.427, H14 1.090, H15 1.090, H16 1.086
O2: C1 1.427, N3 1.385
N3: O2 1.385, C4 1.365, C7 1.418
C4: N3 1.365, O5 1.209, O6 1.349
O5: C4 1.209
O6: C4 1.349, H17 0.964
C7: N3 1.418, C8 1.395, C13 1.394
C8: C7 1.395, C9 1.389, H18 1.076
C9: C8 1.389, C10 1.393, H19 1.082
C10: C9 1.393, C11 1.503, C12 1.392
C11: C10 1.503, H20 1.089, H21 1.091, H22 1.088
C12: C10 1.392, C13 1.388, H23 1.083
C13: C7 1.394, C12 1.388, H24 1.078

Double bond: C4=O5
Aromatic bonds: C7:C8, C7:C13, C8:C9, C9:C10, C10:C12, C12:C13

24
CON(C(=O)O)c1ccc(C)cc1
C 1.049 -2.586 1.619
O 1.328 -1.211 1.880
N 1.535 -0.548 0.682
C 2.831 -0.355 0.298
O 3.187 0.328 -0.634
O 3.684 -1.057 1.072
C 0.398 0.095 0.129
C 0.389 0.558 -1.187
C -0.764 1.147 -1.691
C -1.920 1.281 -0.926
C -3.151 1.938 -1.485
C -1.889 0.801 0.380
C -0.749 0.214 0.912
H 0.181 -2.681 0.967
H 1.918 -3.068 1.171
H 0.837 -3.026 2.589
H 4.552 -0.867 0.699
H 1.269 0.467 -1.799
H -0.760 1.500 -2.714
H -4.055 1.485 -1.082
H -3.174 3.000 -1.237
H -3.181 1.852 -2.569
H -2.772 0.882 1.001
H -0.743 -0.149 1.927